# Electron affinities of radicals (calculated, gas phase, 298.15 K, machine-learned potential, ±1.8 kJ/mol)

radical: anion | electron affinity (kJ/mol)
- COc1ccnc([NH])c1: COc1ccnc([NH-])c1 | 196
- [NH]C(=N)CF: N=C([NH-])CF | 218
- CCC=CC([O])=O: CCC=CC(=O)[O-] | 323